# Enthalpies of homolysis, calculated (isolated molecules, 298.15 K, some bonds left out)

## CCC(COC)OC(C)=O (±0.02 eV)

| bond | radicals formed | enthalpy of homolysis (eV) |
| --- | --- | --- |
| C-H | [CH2]CC(COC)OC(C)=O + [H] | 4.416 |
| C-O | CCC([O])COC + C[C]=O | 4.354 |
| C-H | CC[C](COC)OC(C)=O + [H] | 4.331 |
| C-H | C[CH]C(COC)OC(C)=O + [H] | 4.324 |
| C-H | [CH2]C(=O)OC(CC)COC + [H] | 4.279 |
| C-H | [CH2]OCC(CC)OC(C)=O + [H] | 4.187 |
| C-H | CCC([CH]OC)OC(C)=O + [H] | 4.100 |
| C-C | CCC(COC)O[C]=O + [CH3] | 4.055 |
| C-C | [CH3] + [CH2]C(COC)OC(C)=O | 3.951 |
| C-O | CC[CH]COC + CC([O])=O | 3.923 |
| C-C | [CH2]C + COC[CH]OC(C)=O | 3.879 |
| C-O | [CH2]C(CC)OC(C)=O + C[O] | 3.722 |
| C-C | CC[CH]OC(C)=O + [CH2]OC | 3.716 |
| C-O | CCC(C[O])OC(C)=O + [CH3] | 3.619 |

## CS(=O)(=O)c1ccc(OCc2nnc([N+](=O)[O-])nc2N)cc1 (±0.03 eV)

| bond | radicals formed | enthalpy of homolysis (eV) |
| --- | --- | --- |
| C-H | CS(=O)(=O)c1c[c]c(OCc2nnc([N+](=O)[O-])nc2N)cc1 + [H] | 4.981 |
| C-H | CS(=O)(=O)c1[c]cc(OCc2nnc([N+](=O)[O-])nc2N)cc1 + [H] | 4.980 |
| C-N | CS(=O)(=O)c1ccc(OCc2[c]nc([N+](=O)[O-])nn2)cc1 + [NH2] | 4.977 |
| N-H | CS(=O)(=O)c1ccc(OCc2nnc([N+](=O)[O-])nc2[NH])cc1 + [H] | 4.671 |
| C-H | [CH2]S(=O)(=O)c1ccc(OCc2nnc([N+](=O)[O-])nc2N)cc1 + [H] | 4.520 |
| C-O | CS(=O)(=O)c1cc[c]cc1 + Nc1nc([N+](=O)[O-])nnc1C[O] | 4.473 |
| C-C | [CH2]Oc1ccc(S(C)(=O)=O)cc1 + Nc1[c]nnc([N+](=O)[O-])n1 | 4.339 |
| C-H | CS(=O)(=O)c1ccc(O[CH]c2nnc([N+](=O)[O-])nc2N)cc1 + [H] | 3.747 |
| C-S | C[S](=O)=O + Nc1nc([N+](=O)[O-])nnc1COc1cc[c]cc1 | 3.636 |
| C-S | [CH3] + Nc1nc([N+](=O)[O-])nnc1COc1ccc([S](=O)=O)cc1 | 3.128 |
| C-O | CS(=O)(=O)c1ccc([O])cc1 + [CH2]c1nnc([N+](=O)[O-])nc1N | 2.581 |

## N#Cc1cccc(C(=O)NCBr)c1 (±0.02 eV)

| bond | radicals formed | enthalpy of homolysis (eV) |
| --- | --- | --- |
| C-C | [C]#N + O=C(NCBr)c1c[c]ccc1 | 5.752 |
| C-H | N#Cc1[c]ccc(C(=O)NCBr)c1 + [H] | 4.983 |
| C-H | N#Cc1c[c]cc(C(=O)NCBr)c1 + [H] | 4.931 |
| C-H | N#Cc1[c]c(C(=O)NCBr)ccc1 + [H] | 4.873 |
| C-H | N#Cc1cc[c]c(C(=O)NCBr)c1 + [H] | 4.830 |
| N-H | N#Cc1cccc(C(=O)[N]CBr)c1 + [H] | 4.637 |
| C-C | N#Cc1c[c]ccc1 + O=[C]NCBr | 4.415 |
| C-N | N#Cc1cccc([C]=O)c1 + [NH]CBr | 4.177 |
| C-H | N#Cc1cccc(C(=O)N[CH]Br)c1 + [H] | 4.146 |
| C-N | N#Cc1cccc(C([NH])=O)c1 + [CH2]Br | 4.085 |
| C-Br | [CH2]NC(=O)c1cccc(C#N)c1 + [Br] | 2.750 |

## CC(=O)Oc1nc(S(C)(=O)=O)cs1 (±0.02 eV)

| bond | radicals formed | enthalpy of homolysis (eV) |
| --- | --- | --- |
| C-H | CC(=O)Oc1nc(S(C)(=O)=O)[c]s1 + [H] | 5.240 |
| C-H | [CH2]S(=O)(=O)c1csc(OC(C)=O)n1 + [H] | 4.549 |
| C-H | [CH2]C(=O)Oc1nc(S(C)(=O)=O)cs1 + [H] | 4.284 |
| C-O | CC([O])=O + CS(=O)(=O)c1cs[c]n1 | 4.280 |
| C-C | [CH3] + CS(=O)(=O)c1csc(O[C]=O)n1 | 4.144 |
| C-S | CC(=O)Oc1n[c]cs1 + C[S](=O)=O | 3.609 |
| C-S | CC(=O)Oc1nc([S](=O)=O)cs1 + [CH3] | 3.119 |
| C-O | C[C]=O + CS(=O)(=O)c1csc([O])n1 | 2.921 |

## COCC=NC(C)=O (±0.02 eV)

| bond | radicals formed | enthalpy of homolysis (eV) |
| --- | --- | --- |
| C-H | COC[C]=NC(C)=O + [H] | 4.261 |
| C-H | [CH2]C(=O)N=CCOC + [H] | 4.204 |
| C-H | [CH2]OCC=NC(C)=O + [H] | 4.200 |
| C-C | [CH2]OC + [CH]=NC(C)=O | 3.762 |
| C-O | [CH3] + CC(=O)N=CC[O] | 3.646 |
| C-H | CO[CH]C=NC(C)=O + [H] | 3.506 |
| C-N | COCC=[N] + C[C]=O | 3.287 |
| C-O | C[O] + [CH2]C=NC(C)=O | 3.130 |
| C-C | COCC=N[C]=O + [CH3] | 3.095 |

## NCO (±0.016 eV)

| bond | radicals formed | enthalpy of homolysis (eV) |
| --- | --- | --- |
| O-H | NC[O] + [H] | 4.542 |
| N-H | [NH]CO + [H] | 4.392 |
| C-H | N[CH]O + [H] | 4.104 |
| C-O | [CH2]N + [OH] | 4.006 |
| C-N | [NH2] + [CH2]O | 3.821 |

## CC(COc1ccccc1)OC(=O)CBr (±0.03 eV)

| bond | radicals formed | enthalpy of homolysis (eV) |
| --- | --- | --- |
| C-H | CC(COc1cc[c]cc1)OC(=O)CBr + [H] | 4.929 |
| C-H | CC(COc1[c]cccc1)OC(=O)CBr + [H] | 4.889 |
| C-H | CC(COc1c[c]ccc1)OC(=O)CBr + [H] | 4.883 |
| C-H | [CH2]C(COc1ccccc1)OC(=O)CBr + [H] | 4.482 |
| C-O | CC(C[O])OC(=O)CBr + [c]1ccccc1 | 4.411 |
| C-H | C[C](COc1ccccc1)OC(=O)CBr + [H] | 4.321 |
| C-O | CC([O])COc1ccccc1 + O=[C]CBr | 4.288 |
| C-H | CC([CH]Oc1ccccc1)OC(=O)CBr + [H] | 4.172 |
| C-H | CC(COc1ccccc1)OC(=O)[CH]Br + [H] | 4.050 |
| C-O | C[CH]COc1ccccc1 + [O]C(=O)CBr | 3.973 |
| C-C | [CH3] + O=C(CBr)O[CH]COc1ccccc1 | 3.963 |
| C-C | CC(COc1ccccc1)O[C]=O + [CH2]Br | 3.878 |
| C-C | C[CH]OC(=O)CBr + [CH2]Oc1ccccc1 | 3.776 |
| C-O | [CH2]C(C)OC(=O)CBr + [O]c1ccccc1 | 2.923 |
| C-Br | [CH2]C(=O)OC(C)COc1ccccc1 + [Br] | 2.722 |

## CSc1cnccc1S(C)(=O)=O (±0.02 eV)

| bond | radicals formed | enthalpy of homolysis (eV) |
| --- | --- | --- |
| C-H | CSc1cnc[c]c1S(C)(=O)=O + [H] | 4.994 |
| C-H | CSc1cn[c]cc1S(C)(=O)=O + [H] | 4.689 |
| C-H | CSc1[c]nccc1S(C)(=O)=O + [H] | 4.593 |
| C-H | [CH2]S(=O)(=O)c1ccncc1SC + [H] | 4.501 |
| C-H | [CH2]Sc1cnccc1S(C)(=O)=O + [H] | 4.107 |
| C-S | C[S] + CS(=O)(=O)c1[c]cncc1 | 3.780 |
| C-S | CSc1[c]ccnc1 + C[S](=O)=O | 3.425 |
| C-S | CSc1cnccc1[S](=O)=O + [CH3] | 3.145 |
| C-S | [CH3] + CS(=O)(=O)c1ccncc1[S] | 3.036 |